Bonds broken and formed (calculated, isolated molecules, 298.15 K, bond dissociation enthalpies in kJ/mol, ±2 kJ/mol)

CCCOC[N+](=O)[O-] + O -> O=[N+]([O-])COCO + CC: ΔH 27.2 kJ/mol
  broken: C-C in CCCOC[N+](=O)[O-] 374.5, O-H in O 496.4
  formed: C-O in O=[N+]([O-])COCO 420.9, C-H in CC 422.8

NC(=O)COC(=O)C(N)N + C -> CNC(=O)COC(=O)C(N)N + [H][H]: ΔH 71.9 kJ/mol
  broken: N-H in NC(=O)COC(=O)C(N)N 476.2, C-H in C 438.0
  formed: N-C in CNC(=O)COC(=O)C(N)N 406.9, H-H in [H][H] 435.4

C=NCS + F -> FCS + C=N: ΔH 38.4 kJ/mol
  broken: C-N in C=NCS 277.3, F-H in F 570.3
  formed: C-F in FCS 441.7, N-H in C=N 367.5

Cc1cccc(OCC2CC2)c1 + S -> SC1CC1 + COc1cccc(C)c1: ΔH 29.4 kJ/mol
  broken: C-C in Cc1cccc(OCC2CC2)c1 406.0, S-H in S 380.5
  formed: C-S in SC1CC1 349.3, C-H in COc1cccc(C)c1 407.8

C#CCC(C)CC(F)(F)F + CCl -> CC(C)CC(F)(F)F + C#CCCl: ΔH 13.6 kJ/mol
  broken: C-C in C#CCC(C)CC(F)(F)F 323.3, C-Cl in CCl 349.7
  formed: C-C in CC(C)CC(F)(F)F 368.1, C-Cl in C#CCCl 291.3

ClCC1C=C1 + OO -> O + OC(Cl)C1C=C1: ΔH -283.1 kJ/mol
  broken: H-C in ClCC1C=C1 395.2, O-O in OO 209.5
  formed: H-O in O 496.4, C-O in OC(Cl)C1C=C1 391.4